# Bond strengths of N#CCCC=S (calculated, isolated molecules, 298.15 K, ±0.4 kcal/mol)

bond: radicals formed | bond dissociation enthalpy (kcal/mol)
C-C: [CH2]C#N + [CH2]C=S | 62.1
C-H: N#CC[CH]C=S + hydrogen atom, [H] | 80.6
C-C: [CH2]CC#N + [CH]=S | 84.6
C-H: N#CCC[C]=S + hydrogen atom, [H] | 91.6
C-H: N#C[CH]CC=S + hydrogen atom, [H] | 93.2
C-C: [C]#N + [CH2]CC=S | 119.6